# Conformers of C[Si](C)(CCO)[C@H]1C[C@H](C(=O)O)C[C@H]1N, calculated (gas phase, atoms numbered as in the SMILES, hydrogens last, ±0.1 kcal/mol)

conformer	shape	ΔE (kcal/mol)
1	C1-Si2-C4-C5 -37°; Si2-C4-C5-O6 -68°; C4-C5-O6-H26 66°; C1-Si2-C7-C8 -52°; C8-C9-C10-O11 -17°; hydrogen bond O6-H···N15 1.93 Å	0.00
2	C1-Si2-C4-C5 -66°; Si2-C4-C5-O6 -71°; C4-C5-O6-H26 -179°; C1-Si2-C7-C8 57°; C8-C9-C10-O11 -98°; hydrogen bond N15-H···O6 2.19 Å	2.20
3	C1-Si2-C4-C5 161°; Si2-C4-C5-O6 55°; C4-C5-O6-H26 178°; C1-Si2-C7-C8 -41°; C8-C9-C10-O11 -93°	2.95
4	C1-Si2-C4-C5 173°; Si2-C4-C5-O6 173°; C4-C5-O6-H26 177°; C1-Si2-C7-C8 171°; C8-C9-C10-O11 -15°	3.75
5	C1-Si2-C4-C5 -61°; Si2-C4-C5-O6 178°; C4-C5-O6-H26 179°; C1-Si2-C7-C8 -170°; C8-C9-C10-O11 -87°	3.87